Computed isomers of C6H7F2N (gas phase, 298.15 K, from a machine-learned potential, ±0.4 kcal/mol)

| isomer | ΔH relative to the lowest isomer listed (kcal/mol) |
| --- | --- |
| FC(F)N1C=CC=CC1 | 0.0 |
| C#C/C(CC(F)F)=N\C | 30.4 |